**Computed tautomers (gas phase, 298.15 K, ±0.016 eV)**

{"tautomer_a": "NNCc1nc[nH]n1", "tautomer_b": "NNCc1nnc[nH]1", "delta_h_a_to_b_ev": 0.183, "delta_g_a_to_b_ev": 0.181}
{"tautomer_a": "NNCc1ncn[nH]1", "tautomer_b": "NNCc1nnc[nH]1", "delta_h_a_to_b_ev": 0.222, "delta_g_a_to_b_ev": 0.206}
{"tautomer_a": "NNc1cnc[nH]1", "tautomer_b": "NNc1c[nH]cn1", "delta_h_a_to_b_ev": -0.126, "delta_g_a_to_b_ev": -0.113}
{"tautomer_a": "N=NC1=CC(F)=CNN1", "tautomer_b": "NNc1cc(F)cnn1", "delta_h_a_to_b_ev": -1.528, "delta_g_a_to_b_ev": -1.526}
{"tautomer_a": "NN=c1cc(F)cn[nH]1", "tautomer_b": "NNc1cc(F)cnn1", "delta_h_a_to_b_ev": -0.134, "delta_g_a_to_b_ev": -0.101}
{"tautomer_a": "NN=C1CC(=O)ON1", "tautomer_b": "NNc1cc(O)on1", "delta_h_a_to_b_ev": 0.121, "delta_g_a_to_b_ev": 0.123}
{"tautomer_a": "NNC1=NOC(=O)C1", "tautomer_b": "NNc1cc(O)on1", "delta_h_a_to_b_ev": 0.325, "delta_g_a_to_b_ev": 0.331}
{"tautomer_a": "NNc1cc(=O)o[nH]1", "tautomer_b": "NNc1cc(O)on1", "delta_h_a_to_b_ev": 0.045, "delta_g_a_to_b_ev": 0.040}
{"tautomer_a": "NN=c1cc(O)o[nH]1", "tautomer_b": "NNc1cc(O)on1", "delta_h_a_to_b_ev": -0.582, "delta_g_a_to_b_ev": -0.581}
{"tautomer_a": "NNc1ccc(=S)[nH]c1", "tautomer_b": "NNc1ccc(S)nc1", "delta_h_a_to_b_ev": -0.110, "delta_g_a_to_b_ev": -0.128}
{"tautomer_a": "NN=C1CC=CN1", "tautomer_b": "NNc1ccc[nH]1", "delta_h_a_to_b_ev": -0.079, "delta_g_a_to_b_ev": -0.096}
{"tautomer_a": "NNC1=NC=CC1", "tautomer_b": "NNc1ccc[nH]1", "delta_h_a_to_b_ev": -0.155, "delta_g_a_to_b_ev": -0.163}
{"tautomer_a": "NN=c1cccc[nH]1", "tautomer_b": "NNc1ccccn1", "delta_h_a_to_b_ev": -0.395, "delta_g_a_to_b_ev": -0.378}
{"tautomer_a": "NN=c1cccn[nH]1", "tautomer_b": "NNc1cccnn1", "delta_h_a_to_b_ev": -0.112, "delta_g_a_to_b_ev": -0.099}
{"tautomer_a": "N=NC1=CC=CNN1", "tautomer_b": "NNc1cccnn1", "delta_h_a_to_b_ev": -1.359, "delta_g_a_to_b_ev": -1.370}